**Bonds broken and formed (calculated, gas phase, 298.15 K, bond dissociation enthalpies in kJ/mol, from a machine-learned potential, ±2 kJ/mol)**

N#CCC=COCC(N)=O + N (ammonia) → NCC=COCC(N)=O + C#N (hydrogen cyanide): ΔH 62.0 kJ/mol
  broken: C-C in N#CCC=COCC(N)=O 442.7, N-H in N (ammonia) 448.6
  formed: C-N in NCC=COCC(N)=O 301.0, C-H in C#N (hydrogen cyanide) 528.3